Computed effects of one substituent (gas phase, 298.15 K, ±0.5 kcal/mol)

Bond dissociation enthalpy:

substituent: molecule | product | bond dissociation enthalpy (kcal/mol)
dimethylamino: CC(=O)Nc1cccc(N(C)C)c1 | CC(=O)Nc1[c]c(N(C)C)ccc1 + [H] | 111.3
methylthio: CSc1cccc(NC(C)=O)c1 | CSc1[c]c(NC(C)=O)ccc1 + [H] | 112.0
cyclopropyl: CC(=O)Nc1cccc(C2CC2)c1 | CC(=O)Nc1[c]c(C2CC2)ccc1 + [H] | 112.4
vinyl: C=Cc1cccc(NC(C)=O)c1 | C=Cc1[c]c(NC(C)=O)ccc1 + [H] | 112.5
phenyl: CC(=O)Nc1cccc(-c2ccccc2)c1 | CC(=O)Nc1[c]c(-c2ccccc2)ccc1 + [H] | 112.6
isopropyl: CC(=O)Nc1cccc(C(C)C)c1 | CC(=O)Nc1[c]c(C(C)C)ccc1 + [H] | 112.7
methyl: CC(=O)Nc1cccc(C)c1 | CC(=O)Nc1[c]c(C)ccc1 + [H] | 112.9
mercapto: CC(=O)Nc1cccc(S)c1 | CC(=O)Nc1[c]c(S)ccc1 + [H] | 113.0
ethyl: CCc1cccc(NC(C)=O)c1 | CCc1[c]c(NC(C)=O)ccc1 + [H] | 113.0
benzyl: CC(=O)Nc1cccc(Cc2ccccc2)c1 | CC(=O)Nc1[c]c(Cc2ccccc2)ccc1 + [H] | 113.3
hydroxymethyl: CC(=O)Nc1cccc(CO)c1 | CC(=O)Nc1[c]c(CO)ccc1 + [H] | 113.4
amino: CC(=O)Nc1cccc(N)c1 | CC(=O)Nc1[c]c(N)ccc1 + [H] | 113.7
formyl: CC(=O)Nc1cccc(C=O)c1 | CC(=O)Nc1[c]c(C=O)ccc1 + [H] | 114.2
methylsulfonyl: CC(=O)Nc1cccc(S(C)(=O)=O)c1 | CC(=O)Nc1[c]c(S(C)(=O)=O)ccc1 + [H] | 114.2
bromo: CC(=O)Nc1cccc(Br)c1 | CC(=O)Nc1[c]c(Br)ccc1 + [H] | 114.3
carboxy: CC(=O)Nc1cccc(C(=O)O)c1 | CC(=O)Nc1[c]c(C(=O)O)ccc1 + [H] | 114.4
cyano: CC(=O)Nc1cccc(C#N)c1 | CC(=O)Nc1[c]c(C#N)ccc1 + [H] | 114.8
chloro: CC(=O)Nc1cccc(Cl)c1 | CC(=O)Nc1[c]c(Cl)ccc1 + [H] | 114.8
nitro: CC(=O)Nc1cccc([N+](=O)[O-])c1 | CC(=O)Nc1[c]c([N+](=O)[O-])ccc1 + [H] | 115.9
fluoro: CC(=O)Nc1cccc(F)c1 | CC(=O)Nc1[c]c(F)ccc1 + [H] | 116.0

Hydration of the carbonyl group with O:

substituent: molecule | product | reaction enthalpy (kcal/mol)
methylsulfonyl: COCC(=O)CS(C)(=O)=O | COCC(O)(O)CS(C)(=O)=O | -10.5
dimethylamino: COCC(=O)CN(C)C | COCC(O)(O)CN(C)C | -10.0
mercapto: COCC(=O)CS | COCC(O)(O)CS | -10.0
fluoro: COCC(=O)CF | COCC(O)(O)CF | -9.9
chloro: COCC(=O)CCl | COCC(O)(O)CCl | -9.7
carbamoyl: COCC(=O)CC(N)=O | COCC(O)(O)CC(N)=O | -9.7
cyano: COCC(=O)CC#N | COCC(O)(O)CC#N | -9.6
methoxycarbonyl: COCC(=O)CC(=O)OC | COCC(O)(O)CC(=O)OC | -9.3
ethynyl: C#CCC(=O)COC | C#CCC(O)(O)COC | -9.2
vinyl: C=CCC(=O)COC | C=CCC(O)(O)COC | -8.8
acetoxy: COCC(=O)COC(C)=O | COCC(O)(O)COC(C)=O | -8.7
acetamido: COCC(=O)CNC(C)=O | COCC(O)(O)CNC(C)=O | -8.7
methylthio: COCC(=O)CSC | COCC(O)(O)CSC | -8.7
cyclopropyl: COCC(=O)CC1CC1 | COCC(O)(O)CC1CC1 | -8.5
phenyl: COCC(=O)Cc1ccccc1 | COCC(O)(O)Cc1ccccc1 | -8.3
hydroxymethyl: COCC(=O)CCO | COCC(O)(O)CCO | -7.0
benzyl: COCC(=O)CCc1ccccc1 | COCC(O)(O)CCc1ccccc1 | -7.0
ethyl: CCCC(=O)COC | CCCC(O)(O)COC | -6.8
isopropyl: COCC(=O)CC(C)C | COCC(O)(O)CC(C)C | -5.9
tert-butyl: COCC(=O)CC(C)(C)C | COCC(O)(O)CC(C)(C)C | -4.9

Proton affinity:

substituent: molecule | product | proton affinity (kcal/mol)
cyano: N#CCC(=O)OCc1ccccc1 | N#CCC(=[OH+])OCc1ccccc1 | 192.8
sulfooxy: O=C(COS(=O)(=O)O)OCc1ccccc1 | O=S(=O)(O)OCC(=[OH+])OCc1ccccc1 | 197.0
nitro: O=C(C[N+](=O)[O-])OCc1ccccc1 | O=[N+]([O-])CC(=[OH+])OCc1ccccc1 | 197.2
fluoro: O=C(CF)OCc1ccccc1 | [OH+]=C(CF)OCc1ccccc1 | 198.6
chloro: O=C(CCl)OCc1ccccc1 | [OH+]=C(CCl)OCc1ccccc1 | 200.0
nitroamino: O=C(CN[N+](=O)[O-])OCc1ccccc1 | O=[N+]([O-])NCC(=[OH+])OCc1ccccc1 | 200.0
bromo: O=C(CBr)OCc1ccccc1 | [OH+]=C(CBr)OCc1ccccc1 | 200.4
H: CC(=O)OCc1ccccc1 | CC(=[OH+])OCc1ccccc1 | 202.8
methyl: CCC(=O)OCc1ccccc1 | CCC(=[OH+])OCc1ccccc1 | 203.7
ethynyl: C#CCC(=O)OCc1ccccc1 | C#CCC(=[OH+])OCc1ccccc1 | 204.4
ethyl: CCCC(=O)OCc1ccccc1 | CCCC(=[OH+])OCc1ccccc1 | 204.6
isopropyl: CC(C)CC(=O)OCc1ccccc1 | CC(C)CC(=[OH+])OCc1ccccc1 | 205.6
vinyl: C=CCC(=O)OCc1ccccc1 | C=CCC(=[OH+])OCc1ccccc1 | 205.9
tert-butyl: CC(C)(C)CC(=O)OCc1ccccc1 | CC(C)(C)CC(=[OH+])OCc1ccccc1 | 206.2
methylthio: CSCC(=O)OCc1ccccc1 | CSCC(=[OH+])OCc1ccccc1 | 207.0
acetoxy: CC(=O)OCC(=O)OCc1ccccc1 | CC(=O)OCC(=[OH+])OCc1ccccc1 | 207.7
methoxy: COCC(=O)OCc1ccccc1 | COCC(=[OH+])OCc1ccccc1 | 208.4
benzyl: O=C(CCc1ccccc1)OCc1ccccc1 | [OH+]=C(CCc1ccccc1)OCc1ccccc1 | 209.3
amino: NCC(=O)OCc1ccccc1 | NCC(=[OH+])OCc1ccccc1 | 212.5
methoxycarbonyl: COC(=O)CC(=O)OCc1ccccc1 | COC(=O)CC(=[OH+])OCc1ccccc1 | 213.3